Bond dissociation enthalpies, calculated (isolated molecules, 298.15 K, ±0.5 kcal/mol)

CSC=Cc1cccc([N+](=O)[O-])c1:

bond: radicals formed, bond dissociation enthalpy (kcal/mol)
- C-C: [CH]=CSC + O=[N+]([O-])c1c[c]ccc1, 118.0
- C-H: CSC=Cc1cc[c]c([N+](=O)[O-])c1 + hydrogen atom ([H]), 115.9
- C-H: CSC=Cc1c[c]cc([N+](=O)[O-])c1 + hydrogen atom ([H]), 113.4
- C-H: CSC=Cc1[c]c([N+](=O)[O-])ccc1 + hydrogen atom ([H]), 112.8
- C-H: CSC=Cc1[c]ccc([N+](=O)[O-])c1 + hydrogen atom ([H]), 110.9
- C-H: CSC=[C]c1cccc([N+](=O)[O-])c1 + hydrogen atom ([H]), 105.1
- C-H: CS[C]=Cc1cccc([N+](=O)[O-])c1 + hydrogen atom ([H]), 102.4
- C-H: [CH2]SC=Cc1cccc([N+](=O)[O-])c1 + hydrogen atom ([H]), 94.0
- C-S: C[S] + [CH]=Cc1cccc([N+](=O)[O-])c1, 85.5
- C-N: CSC=Cc1c[c]ccc1 + O=[N+][O-], 73.7
- C-S: methyl radical ([CH3]) + O=[N+]([O-])c1cccc(C=C[S])c1, 65.5

COC(=O)CC=CCC=O:

- C-H: COC(=O)C[C]=CCC=O + hydrogen atom ([H]), 109.6
- C-H: COC(=O)CC=[C]CC=O + hydrogen atom ([H]), 109.3
- C-O: methoxy radical (C[O]) + O=[C]CC=CCC=O, 100.2
- C-H: [CH2]OC(=O)CC=CCC=O + hydrogen atom ([H]), 99.5
- C-C: [CH2]C(=O)OC + [CH]=CCC=O, 97.2
- C-C: [CH]=CCC(=O)OC + [CH2]C=O, 94.1
- C-H: COC(=O)CC=CC[C]=O + hydrogen atom ([H]), 89.2
- C-O: methyl radical ([CH3]) + [O]C(=O)CC=CCC=O, 87.8
- C-H: COC(=O)[CH]C=CCC=O + hydrogen atom ([H]), 81.3
- C-H: COC(=O)CC=C[CH]C=O + hydrogen atom ([H]), 79.6
- C-C: CO[C]=O + [CH2]C=CCC=O, 78.9
- C-C: [CH2]C=CCC(=O)OC + formyl radical ([CH]=O), 68.8

CN(CCCl)C(=O)CC1CO1:

- C-H: CN(CCCl)C(=O)CC1[CH]O1 + hydrogen atom ([H]), 103.9
- C-H: CN(CCCl)C(=O)C[C]1CO1 + hydrogen atom ([H]), 102.3
- C-H: CN(C[CH]Cl)C(=O)CC1CO1 + hydrogen atom ([H]), 98.8
- C-H: CN(CCCl)C(=O)[CH]C1CO1 + hydrogen atom ([H]), 93.1
- C-H: [CH2]N(CCCl)C(=O)CC1CO1 + hydrogen atom ([H]), 92.8
- C-C: [CH2]C(=O)N(C)CCCl + [CH]1CO1, 92.6
- C-N: C[N]CCCl + O=[C]CC1CO1, 91.8
- C-H: CN([CH]CCl)C(=O)CC1CO1 + hydrogen atom ([H]), 91.4
- C-N: methyl radical ([CH3]) + O=C(CC1CO1)[N]CCCl, 90.5
- C-N: C[N]C(=O)CC1CO1 + [CH2]CCl, 90.3
- C-Cl: [CH2]CN(C)C(=O)CC1CO1 + chlorine atom ([Cl]), 86.0
- C-C: CN([C]=O)CCCl + [CH2]C1CO1, 83.9
- C-C: [CH2]N(C)C(=O)CC1CO1 + [CH2]Cl, 81.2